# Bond lengths and angles (calculated, gas phase, atoms numbered as in the SMILES, hydrogens last)

## C[C@H](c1ccccc1)c1ncc([C@H](C)C[C@@H](N)NN)cc1C#N

bond	length (Å)
C1-C2	1.526
C2-C3	1.518
C3:C4	1.396
C4:C5	1.389
C5:C6	1.392
C6:C7	1.389
C7:C8	1.392
C2-C9	1.512
C9:N10	1.333
N10:C11	1.336
C11:C12	1.394
C12-C13	1.510
C13-C14	1.527
C13-C15	1.530
C15-C16	1.523
C16-N17	1.464
C16-N18	1.457
N18-N19	1.426
C12:C20	1.389
C20:C21	1.392
C21-C22	1.433
C22#N23	1.159
C8:C3	1.393
C21:C9	1.405
C1-H24	1.087
C1-H25	1.089
C1-H26	1.089
C2-H27	1.092
C4-H28	1.083
C5-H29	1.081
C6-H30	1.081
C7-H31	1.081
C8-H32	1.082
C11-H33	1.084
C13-H34	1.091
C14-H35	1.090
C14-H36	1.090
C14-H37	1.089
C15-H38	1.093
C15-H39	1.094
C16-H40	1.095
N17-H41	1.012
N17-H42	1.011
N18-H43	1.011
N19-H44	1.017
N19-H45	1.011
C20-H46	1.082

angle	value (degrees)
C1-C2-C3	111.8
C1-C2-C9	112.3
C3-C2-C9	109.2
C2-C3-C4	120.4
C2-C3-C8	120.5
C4-C3-C8	119.0
C3-C4-C5	120.4
C4-C5-C6	120.2
C5-C6-C7	119.7
C6-C7-C8	120.1
C7-C8-C3	120.6
C2-C9-N10	118.2
C2-C9-C21	120.9
N10-C9-C21	120.8

## C[C@H](c1ccccc1)c1ncc([C@@H](C)C[C@H](N)NN)cc1C#N

bond	length (Å)
C1-C2	1.526
C2-C3	1.518
C3:C4	1.397
C4:C5	1.389
C5:C6	1.392
C6:C7	1.389
C7:C8	1.392
C2-C9	1.512
C9:N10	1.333
N10:C11	1.335
C11:C12	1.394
C12-C13	1.509
C13-C14	1.527
C13-C15	1.532
C15-C16	1.519
C16-N17	1.464
C16-N18	1.450
N18-N19	1.432
C12:C20	1.388
C20:C21	1.392
C21-C22	1.433
C22#N23	1.159
C8:C3	1.393
C21:C9	1.404
C1-H24	1.089
C1-H25	1.089
C1-H26	1.087
C2-H27	1.092
C4-H28	1.082
C5-H29	1.081
C6-H30	1.081
C7-H31	1.081
C8-H32	1.082
C11-H33	1.084
C13-H34	1.090
C14-H35	1.090
C14-H36	1.089
C14-H37	1.090
C15-H38	1.094
C15-H39	1.094
C16-H40	1.093
N17-H41	1.012
N17-H42	1.013
N18-H43	1.017
N19-H44	1.009
N19-H45	1.014
C20-H46	1.082

angle	value (degrees)
C1-C2-C3	111.9
C1-C2-C9	112.3
C3-C2-C9	109.1
C2-C3-C4	120.5
C2-C3-C8	120.5
C4-C3-C8	119.0
C3-C4-C5	120.4
C4-C5-C6	120.2
C5-C6-C7	119.6
C6-C7-C8	120.1
C7-C8-C3	120.6
C2-C9-N10	118.2
C2-C9-C21	120.9
N10-C9-C21	120.9